Conformers (computed, isolated molecules, atoms numbered as in the SMILES, hydrogens last, ±0.4 kJ/mol)

C1CCCN(CO[C@H]2C[C@@H]3NCCCC[C@H]32)CCC1

conformer: shape | ΔE (kJ/mol)
1: C4-N5-C6-O7 -168°; N5-C6-O7-C8 70°; C6-O7-C8-C9 87° | 0.0
2: C4-N5-C6-O7 84°; N5-C6-O7-C8 -71°; C6-O7-C8-C9 101° | 3.4
3: C4-N5-C6-O7 -69°; N5-C6-O7-C8 -73°; C6-O7-C8-C9 169° | 3.5
4: C4-N5-C6-O7 -70°; N5-C6-O7-C8 -68°; C6-O7-C8-C9 99° | 3.5

C1CCCN(CO[C@H]2C[C@@H]3NCCCC[C@@H]32)CCC1

1: C4-N5-C6-O7 65°; N5-C6-O7-C8 70°; C6-O7-C8-C9 83° | 0.0
2: C4-N5-C6-O7 -66°; N5-C6-O7-C8 -60°; C6-O7-C8-C9 -166° | 3.2
3: C4-N5-C6-O7 -68°; N5-C6-O7-C8 -65°; C6-O7-C8-C9 -171° | 3.4
4: C4-N5-C6-O7 -60°; N5-C6-O7-C8 -60°; C6-O7-C8-C9 -173° | 4.4
5: C4-N5-C6-O7 -161°; N5-C6-O7-C8 69°; C6-O7-C8-C9 168° | 4.4

COC(=O)/C=C/C=C/C=C\[C@H]1CO1

1: C1-O2-C3-O4 0°; O2-C3-C5-C6 -179°; C5-C6-C7-C8 -179°; C7-C8-C9-C10 -179°; C9-C10-C11-C12 148° | 0.0
2: C1-O2-C3-O4 0°; O2-C3-C5-C6 1°; C5-C6-C7-C8 -179°; C7-C8-C9-C10 -178°; C9-C10-C11-C12 149° | 2.8
3: C1-O2-C3-O4 0°; O2-C3-C5-C6 -180°; C5-C6-C7-C8 180°; C7-C8-C9-C10 -180°; C9-C10-C11-C12 -74° | 4.1
4: C1-O2-C3-O4 0°; O2-C3-C5-C6 1°; C5-C6-C7-C8 -180°; C7-C8-C9-C10 -180°; C9-C10-C11-C12 -73° | 6.3
5: C1-O2-C3-O4 0°; O2-C3-C5-C6 180°; C5-C6-C7-C8 179°; C7-C8-C9-C10 -36°; C9-C10-C11-C12 135° | 11.1

COC(=O)/C=C/C=C\C=C/[C@H]1CO1

1: C1-O2-C3-O4 0°; O2-C3-C5-C6 179°; C5-C6-C7-C8 180°; C7-C8-C9-C10 180°; C9-C10-C11-C12 -76° | 0.0
2: C1-O2-C3-O4 0°; O2-C3-C5-C6 -180°; C5-C6-C7-C8 -179°; C7-C8-C9-C10 178°; C9-C10-C11-C12 -67° | 0.1
3: C1-O2-C3-O4 0°; O2-C3-C5-C6 0°; C5-C6-C7-C8 -180°; C7-C8-C9-C10 180°; C9-C10-C11-C12 -77° | 3.1
4: C1-O2-C3-O4 1°; O2-C3-C5-C6 5°; C5-C6-C7-C8 174°; C7-C8-C9-C10 -48°; C9-C10-C11-C12 138° | 3.4
5: C1-O2-C3-O4 2°; O2-C3-C5-C6 2°; C5-C6-C7-C8 -176°; C7-C8-C9-C10 52°; C9-C10-C11-C12 161° | 7.8

CCC[C@H](Cl)C(N)=O

1: C1-C2-C3-C4 179°; C2-C3-C4-Cl5 66°; C3-C4-C6-N7 119°; C4-C6-N7-H17 179° | 0.0
2: C1-C2-C3-C4 61°; C2-C3-C4-Cl5 -179°; C3-C4-C6-N7 84°; C4-C6-N7-H17 177° | 3.6
3: C1-C2-C3-C4 178°; C2-C3-C4-Cl5 -176°; C3-C4-C6-N7 84°; C4-C6-N7-H17 177° | 3.6

C=C(C)/C=C/C=C\c1ccc(C)cc1

1: C1-C2-C4-C5 -180°; C4-C5-C6-C7 176°; C6-C7-C8-C9 -40° | 0.0
2: C1-C2-C4-C5 -30°; C4-C5-C6-C7 176°; C6-C7-C8-C9 142° | 13.5
3: C1-C2-C4-C5 179°; C4-C5-C6-C7 36°; C6-C7-C8-C9 -143° | 17.6
4: C1-C2-C4-C5 -179°; C4-C5-C6-C7 -36°; C6-C7-C8-C9 -42° | 17.6
5: C1-C2-C4-C5 -33°; C4-C5-C6-C7 179°; C6-C7-C8-C9 -90° | 21.2